Calculated positions (Å), relaxed molecules. Atoms in the order of the SMILES, hydrogens last

atom x y z
C1 2.059 -3.938 0.282
C2 1.445 -2.854 -0.213
C3 1.228 -1.671 0.591
C4 0.596 -0.540 0.201
C5 0.026 -0.408 -1.178
O6 0.676 -0.679 -2.164
C7 -1.435 0.004 -1.313
C8 -1.610 1.104 -2.315
C9 -2.304 2.216 -2.078
C10 0.414 0.581 1.102
C11 0.022 1.873 0.898
C12 0.097 2.524 2.168
C13 0.527 1.585 3.044
O14 0.726 0.395 2.418
H15 2.219 -4.818 -0.322
H16 2.418 -3.960 1.303
H17 1.112 -2.845 -1.242
H18 1.585 -1.714 1.614
H19 -1.942 -0.899 -1.667
H20 -1.865 0.274 -0.352
H21 -1.124 0.953 -3.271
H22 -2.407 2.982 -2.832
H23 -2.792 2.383 -1.126
H24 -0.269 2.305 -0.044
H25 -0.134 3.549 2.395
H26 0.732 1.596 4.099

Bonds of each atom but hydrogen, with their lengths:
C1: C2 1.341, H15 1.079, H16 1.082
C2: C1 1.341, C3 1.447, H17 1.082
C3: C2 1.447, C4 1.353, H18 1.084
C4: C3 1.353, C5 1.498, C10 1.450
C5: C4 1.498, O6 1.212, C7 1.524
O6: C5 1.212
C7: C5 1.524, C8 1.498, H19 1.094, H20 1.087
C8: C7 1.498, C9 1.332, H21 1.083
C9: C8 1.332, H22 1.080, H23 1.083
C10: C4 1.450, C11 1.365, O14 1.365
C11: C10 1.365, C12 1.429, H24 1.076
C12: C11 1.429, C13 1.354, H25 1.075
C13: C12 1.354, O14 1.359, H26 1.075
O14: C10 1.365, C13 1.359

Double bonds: C1=C2, C3=C4, C5=O6, C8=C9
Aromatic bonds: C10:C11, C10:O14, C11:C12, C12:C13, C13:O14

SMILES: C=C/C=C(\C(=O)CC=C)c1ccco1


atom x y z
C1 -2.842 -0.694 -1.260
C2 -2.507 -0.905 0.008
C3 -1.426 -0.145 0.716
N4 -0.612 0.627 -0.129
C5 0.281 1.516 0.457
C6 1.490 1.817 -0.035
S7 2.101 1.069 -1.503
C8 3.270 -0.108 -0.779
N9 -0.603 -1.219 1.489
O10 0.442 -1.595 0.993
O11 -1.092 -1.623 2.531
H12 -2.350 0.060 -1.857
H13 -3.631 -1.268 -1.721
H14 -3.013 -1.649 0.609
H15 -1.832 0.459 1.526
H16 -0.199 0.116 -0.899
H17 -0.082 2.003 1.354
H18 2.095 2.564 0.460
H19 4.026 0.419 -0.203
H20 3.746 -0.627 -1.607
H21 2.741 -0.819 -0.150

Bonds of each atom but hydrogen, with their lengths:
C1: C2 1.328, H12 1.080, H13 1.079
C2: C1 1.328, C3 1.499, H14 1.082
C3: C2 1.499, N4 1.404, N9 1.558, H15 1.089
N4: C3 1.404, C5 1.390, H16 1.012
C5: N4 1.390, C6 1.340, H17 1.083
C6: C5 1.340, S7 1.757, H18 1.081
S7: C6 1.757, C8 1.810
C8: S7 1.810, H19 1.087, H20 1.087, H21 1.087
N9: C3 1.558, O10 1.216, O11 1.220
O10: N9 1.216
O11: N9 1.220

Double bonds: C1=C2, C5=C6, N9=O10

SMILES: C=C[C@H](N/C=C\SC)[N+](=O)[O-]


atom x y z
C1 -0.625 -2.915 -0.841
S2 0.093 -1.281 -0.993
O3 1.519 -1.406 -0.577
C4 -0.783 -0.567 0.396
N5 -1.917 0.274 -0.001
C6 -0.719 0.896 0.585
C7 0.114 1.786 -0.294
C8 1.464 2.093 0.350
O9 2.094 0.968 0.920
H10 -0.209 -3.527 -1.636
H11 -0.356 -3.324 0.132
H12 -1.705 -2.831 -0.953
H13 -0.844 -1.211 1.265
H14 -2.657 0.194 0.686
H15 -0.792 1.210 1.620
H16 0.247 1.316 -1.269
H17 -0.418 2.723 -0.473
H18 1.323 2.798 1.170
H19 2.108 2.580 -0.390
H20 2.066 0.221 0.305

Bonds of each atom but hydrogen, with their lengths:
C1: S2 1.791, H10 1.086, H11 1.089, H12 1.089
S2: C1 1.791, O3 1.491, C4 1.791
O3: S2 1.491
C4: S2 1.791, N5 1.467, C6 1.477, H13 1.083
N5: C4 1.467, C6 1.472, H14 1.013
C6: C4 1.477, N5 1.472, C7 1.503, H15 1.084
C7: C6 1.503, C8 1.527, H16 1.091, H17 1.092
C8: C7 1.527, O9 1.410, H18 1.091, H19 1.095
O9: C8 1.410, H20 0.968

Double bond: S2=O3

SMILES: C[S@](=O)[C@@H]1N[C@@H]1CCO


atom x y z
O1 -1.472 -1.052 -2.306
C2 -1.618 -1.826 -1.409
O3 -1.099 -1.715 -0.166
C4 -0.320 -0.585 0.101
C5 1.022 -0.781 0.375
C6 1.806 0.318 0.711
C7 1.243 1.588 0.768
C8 -0.109 1.761 0.487
C9 -0.902 0.670 0.153
H10 -2.196 -2.752 -1.459
H11 1.436 -1.777 0.326
H12 2.855 0.179 0.929
H13 1.854 2.439 1.030
H14 -0.550 2.746 0.529
H15 -1.952 0.789 -0.071

Bonds of each atom but hydrogen, with their lengths:
O1: C2 1.194
C2: O1 1.194, O3 1.352, H10 1.093
O3: C2 1.352, C4 1.398
C4: O3 1.398, C5 1.384, C9 1.384
C5: C4 1.384, C6 1.391, H11 1.080
C6: C5 1.391, C7 1.390, H12 1.080
C7: C6 1.390, C8 1.392, H13 1.080
C8: C7 1.392, C9 1.389, H14 1.080
C9: C4 1.384, C8 1.389, H15 1.080

Double bond: O1=C2
Aromatic bonds: C4:C5, C4:C9, C5:C6, C6:C7, C7:C8, C8:C9

SMILES: O=COc1ccccc1


atom x y z
N1 2.004 -0.032 -0.902
C2 1.048 -0.462 0.121
C3 0.975 -1.986 0.154
O4 0.513 -2.596 1.079
O5 1.422 -2.581 -0.958
C6 -0.330 0.075 -0.218
C7 -1.487 -0.144 0.778
C8 -1.986 1.276 0.431
C9 -0.567 1.599 -0.089
H10 2.940 0.040 -0.526
H11 1.753 0.880 -1.259
H12 1.313 -0.134 1.129
H13 1.780 -1.856 -1.506
H14 -0.616 -0.268 -1.215
H15 -1.108 -0.199 1.797
H16 -2.150 -0.986 0.605
H17 -2.377 1.888 1.239
H18 -2.708 1.256 -0.383
H19 -0.476 2.216 -0.981
H20 0.056 2.016 0.704

Bonds of each atom but hydrogen, with their lengths:
N1: C2 1.465, H10 1.011, H11 1.011
C2: N1 1.465, C3 1.526, C6 1.517, H12 1.093
C3: C2 1.526, O4 1.200, O5 1.338
O4: C3 1.200
O5: C3 1.338, H13 0.977
C6: C2 1.517, C7 1.542, C9 1.548, H14 1.092
C7: C6 1.542, C8 1.545, H15 1.089, H16 1.086
C8: C7 1.545, C9 1.545, H17 1.086, H18 1.088
C9: C6 1.548, C8 1.545, H19 1.088, H20 1.091

Double bond: C3=O4

SMILES: N[C@H](C(=O)O)C1CCC1


atom x y z
C1 1.108 -1.271 0.419
N2 -0.098 -0.750 -0.206
C3 -0.194 -1.160 -1.600
C4 -0.113 0.668 -0.113
O5 -1.371 1.291 -0.302
C6 -0.797 1.306 1.007
S7 -0.174 2.842 1.644
H8 1.082 -2.358 0.392
H9 1.149 -0.949 1.458
H10 2.024 -0.936 -0.089
H11 0.670 -0.827 -2.193
H12 -0.249 -2.246 -1.650
H13 -1.101 -0.745 -2.032
H14 0.711 1.204 -0.594
H15 -1.306 0.666 1.715
H16 -1.341 3.267 2.143

Bonds of each atom but hydrogen, with their lengths:
C1: N2 1.455, H8 1.088, H9 1.089, H10 1.100
N2: C1 1.455, C3 1.456, C4 1.421
C3: N2 1.456, H11 1.100, H12 1.089, H13 1.087
C4: N2 1.421, O5 1.416, C6 1.459, H14 1.094
O5: C4 1.416, C6 1.429
C6: C4 1.459, O5 1.429, S7 1.776, H15 1.082
S7: C6 1.776, H16 1.338

SMILES: CN(C)[C@H]1O[C@@H]1S